Reaction enthalpies from bond strengths, calculated (isolated molecules, 298.15 K, bond dissociation enthalpies in kJ/mol, ±2 kJ/mol):

O=CC1CCOC1 + CCl (chloromethane) -> CC1CC(C=O)CO1 + Cl (hydrogen chloride)
Broken: C-H in O=CC1CCOC1 393.7, C-Cl in CCl (chloromethane) 349.7
Formed: C-C in CC1CC(C=O)CO1 364.1, H-Cl in Cl (hydrogen chloride) 431.1
ΔH = 743.4 - 795.2 = -51.8 kJ/mol

COCNC(=O)OCCc1ccccc1 + [H][H] (hydrogen) -> COCN + O=COCCc1ccccc1
Broken: N-C in COCNC(=O)OCCc1ccccc1 430.6, H-H in [H][H] (hydrogen) 435.4
Formed: N-H in COCN 428.2, C-H in O=COCCc1ccccc1 414.5
ΔH = 866.0 - 842.7 = 23.3 kJ/mol

C=C(C)CCCC=O + Br (hydrogen bromide) -> O=CCBr + C=C(C)CC
Broken: C-C in C=C(C)CCCC=O 347.2, Br-H in Br (hydrogen bromide) 364.7
Formed: C-Br in O=CCBr 256.4, C-H in C=C(C)CC 425.1
ΔH = 711.9 - 681.5 = 30.4 kJ/mol